Electron affinities of radicals (calculated, gas phase, 298.15 K, from a machine-learned potential, ±0.6 kcal/mol)

radical	anion	electron affinity (kcal/mol)
C=CCC(=N[O])c1ccc(N)cc1	C=CCC(=N[O-])c1ccc(N)cc1	43.6
C=CCC(=N[O])c1ccc(C)cc1	C=CCC(=N[O-])c1ccc(C)cc1	45.7
C=CCC(=NO)c1ccc([NH])cc1	C=CCC(=NO)c1ccc([NH-])cc1	45.8
C=CCC(=N[O])c1ccc([N+](=O)[O-])cc1	C=CCC(=N[O-])c1ccc([N+](=O)[O-])cc1	60.9